Conformers (calculated, gas phase, atoms numbered as in the SMILES, hydrogens last, from a machine-learned potential, ±0.004 eV)

CC(C)CN(C)[C@H]1CCCN[C@]2(F)S[C@H]3CCO[C@@H]3[C@@]12C

conformer: shape | energy above the lowest (eV)
- 1: C1-C2-C4-N5 -176°; C2-C4-N5-C6 -59°; C4-N5-C7-C8 94° | 0.000
- 2: C1-C2-C4-N5 62°; C2-C4-N5-C6 81°; C4-N5-C7-C8 146° | 0.079
- 3: C1-C2-C4-N5 178°; C2-C4-N5-C6 -72°; C4-N5-C7-C8 -70° | 0.090
- 4: C1-C2-C4-N5 65°; C2-C4-N5-C6 62°; C4-N5-C7-C8 126° | 0.104
- 5: C1-C2-C4-N5 -59°; C2-C4-N5-C6 104°; C4-N5-C7-C8 140° | 0.123

CC(C)CN(C)[C@H]1CCCN[C@]2(F)S[C@@H]3CCO[C@H]3[C@@]12C

- 1: C1-C2-C4-N5 -173°; C2-C4-N5-C6 91°; C4-N5-C7-C8 138° | 0.000
- 2: C1-C2-C4-N5 174°; C2-C4-N5-C6 118°; C4-N5-C7-C8 135° | 0.003
- 3: C1-C2-C4-N5 52°; C2-C4-N5-C6 61°; C4-N5-C7-C8 -20° | 0.013
- 4: C1-C2-C4-N5 179°; C2-C4-N5-C6 -65°; C4-N5-C7-C8 -76° | 0.019

C[S@](=O)c1cccnc1-c1ccc(C#N)cc1

- 1: C1-S2-C4-C5 110°; N8-C9-C10-C11 -43° | 0.000
- 2: C1-S2-C4-C5 -125°; N8-C9-C10-C11 44° | 0.149

C=CC/C=C/CO[C@H](C=C)c1ccc(C#N)cc1

- 1: C1-C2-C3-C4 -114°; C2-C3-C4-C5 -111°; C4-C5-C6-O7 -120°; C5-C6-O7-C8 62°; C6-O7-C8-C9 -175° | 0.000
- 2: C1-C2-C3-C4 116°; C2-C3-C4-C5 -120°; C4-C5-C6-O7 -119°; C5-C6-O7-C8 59°; C6-O7-C8-C9 -173° | 0.016
- 3: C1-C2-C3-C4 -113°; C2-C3-C4-C5 -112°; C4-C5-C6-O7 -117°; C5-C6-O7-C8 61°; C6-O7-C8-C9 -177° | 0.020
- 4: C1-C2-C3-C4 -117°; C2-C3-C4-C5 9°; C4-C5-C6-O7 -123°; C5-C6-O7-C8 62°; C6-O7-C8-C9 -174° | 0.022
- 5: C1-C2-C3-C4 -120°; C2-C3-C4-C5 12°; C4-C5-C6-O7 119°; C5-C6-O7-C8 -63°; C6-O7-C8-C9 -150° | 0.026

NC[C@H]1CSCS1

- 1: H8-N1-C2-C3 176°; N1-C2-C3-C4 -59° | 0.000
- 2: H8-N1-C2-C3 63°; N1-C2-C3-C4 -178° | 0.020
- 3: H8-N1-C2-C3 72°; N1-C2-C3-C4 64° | 0.022
- 4: H8-N1-C2-C3 64°; N1-C2-C3-C4 172° | 0.040
- 5: H8-N1-C2-C3 60°; N1-C2-C3-C4 67° | 0.041

N[C@H](CO)[C@H]1CCCC[C@H]1C(=O)[C@@H](C=O)C(=O)O

- 1: H19-N1-C2-C3 72°; N1-C2-C3-O4 51°; C2-C3-O4-H24 178°; N1-C2-C5-C6 -175°; C9-C10-C11-O12 170°; C2 on C5 axial; C11 on C10 equatorial; hydrogen bond O18-H···N1 1.70 Å | 0.000
- 2: H19-N1-C2-C3 61°; N1-C2-C3-O4 54°; C2-C3-O4-H24 177°; N1-C2-C5-C6 -171°; C9-C10-C11-O12 -179°; C2 on C5 axial; C11 on C10 equatorial; hydrogen bond O18-H···O15 1.76 Å | 0.072
- 3: H19-N1-C2-C3 -50°; N1-C2-C3-O4 52°; C2-C3-O4-H24 76°; N1-C2-C5-C6 178°; C9-C10-C11-O12 86°; C2 on C5 equatorial; C11 on C10 axial | 0.173
- 4: H19-N1-C2-C3 -158°; N1-C2-C3-O4 51°; C2-C3-O4-H24 -38°; N1-C2-C5-C6 166°; C9-C10-C11-O12 23°; C2 on C5 axial; C11 on C10 equatorial; hydrogen bond O4-H···N1 2.10 Å | 0.233
- 5: H19-N1-C2-C3 -68°; N1-C2-C3-O4 177°; C2-C3-O4-H24 -173°; N1-C2-C5-C6 -152°; C9-C10-C11-O12 89°; C2 on C5 equatorial; C11 on C10 axial | 0.282